Bond dissociation enthalpy by substituent, calculated (gas phase, 298.15 K, ±1.9 kJ/mol):

| substituent | molecule | product | bond dissociation enthalpy (kJ/mol) |
| --- | --- | --- | --- |
| 2-furyl | [N-]=[N+]=CCc1ccco1 | [CH]=[N+]=[N-] + [CH2]c1ccco1 | 292 |
| 2-thienyl | [N-]=[N+]=CCc1cccs1 | [CH]=[N+]=[N-] + [CH2]c1cccs1 | 295 |
| vinyl | C=CCC=[N+]=[N-] | [CH2]C=C + [CH]=[N+]=[N-] | 298 |
| 4-cyanophenyl | N#Cc1ccc(CC=[N+]=[N-])cc1 | [CH2]c1ccc(C#N)cc1 + [CH]=[N+]=[N-] | 303 |
| 4-aminophenyl | [N-]=[N+]=CCc1ccc(N)cc1 | [CH]=[N+]=[N-] + [CH2]c1ccc(N)cc1 | 304 |
| 4-chlorophenyl | [N-]=[N+]=CCc1ccc(Cl)cc1 | [CH]=[N+]=[N-] + [CH2]c1ccc(Cl)cc1 | 306 |
| 4-methoxyphenyl | COc1ccc(CC=[N+]=[N-])cc1 | [CH2]c1ccc(OC)cc1 + [CH]=[N+]=[N-] | 306 |
| propynyl | CC#CCC=[N+]=[N-] | [CH2]C#CC + [CH]=[N+]=[N-] | 306 |
| 4-(trifluoromethyl)phenyl | [N-]=[N+]=CCc1ccc(C(F)(F)F)cc1 | [CH]=[N+]=[N-] + [CH2]c1ccc(C(F)(F)F)cc1 | 306 |
| 4-fluorophenyl | [N-]=[N+]=CCc1ccc(F)cc1 | [CH]=[N+]=[N-] + [CH2]c1ccc(F)cc1 | 307 |
| formyl | [N-]=[N+]=CCC=O | [CH]=[N+]=[N-] + [CH2]C=O | 327 |
| dimethylamino | CN(C)CC=[N+]=[N-] | [CH2]N(C)C + [CH]=[N+]=[N-] | 330 |
| amino | [N-]=[N+]=CCN | [CH]=[N+]=[N-] + [CH2]N | 331 |
| mercapto | [N-]=[N+]=CCS | [CH]=[N+]=[N-] + [CH2]S | 333 |
| methoxycarbonyl | COC(=O)CC=[N+]=[N-] | [CH2]C(=O)OC + [CH]=[N+]=[N-] | 339 |
| dimethylphosphino | CP(C)CC=[N+]=[N-] | [CH2]P(C)C + [CH]=[N+]=[N-] | 340 |
| silyl | [N-]=[N+]=CC[SiH3] | [CH]=[N+]=[N-] + [CH2][SiH3] | 347 |
| cyclopropyl | [N-]=[N+]=CCC1CC1 | [CH]=[N+]=[N-] + [CH2]C1CC1 | 348 |
| trimethylsilyl | C[Si](C)(C)CC=[N+]=[N-] | [CH2][Si](C)(C)C + [CH]=[N+]=[N-] | 350 |
| phenoxy | [N-]=[N+]=CCOc1ccccc1 | [CH]=[N+]=[N-] + [CH2]Oc1ccccc1 | 352 |
| chloro | [N-]=[N+]=CCCl | [CH]=[N+]=[N-] + [CH2]Cl | 356 |
| cyclobutyl | [N-]=[N+]=CCC1CCC1 | [CH]=[N+]=[N-] + [CH2]C1CCC1 | 357 |
| ethyl | CCCC=[N+]=[N-] | [CH2]CC + [CH]=[N+]=[N-] | 360 |
| allyl | C=CCCC=[N+]=[N-] | [CH2]CC=C + [CH]=[N+]=[N-] | 360 |
| H | CC=[N+]=[N-] | [CH3] + [CH]=[N+]=[N-] | 360 |
| nitro | [N-]=[N+]=CC[N+](=O)[O-] | [CH]=[N+]=[N-] + [CH2][N+](=O)[O-] | 361 |
| carboxymethyl | [N-]=[N+]=CCCC(=O)O | [CH]=[N+]=[N-] + [CH2]CC(=O)O | 361 |
| fluoromethyl | [N-]=[N+]=CCCF | [CH]=[N+]=[N-] + [CH2]CF | 361 |
| cyanomethyl | N#CCCC=[N+]=[N-] | [CH2]CC#N + [CH]=[N+]=[N-] | 362 |
| isopropyl | CC(C)CC=[N+]=[N-] | [CH2]C(C)C + [CH]=[N+]=[N-] | 362 |
| methylsulfinyl | CS(=O)CC=[N+]=[N-] | [CH2]S(C)=O + [CH]=[N+]=[N-] | 363 |
| 2-hydroxyethyl | [N-]=[N+]=CCCCO | [CH]=[N+]=[N-] + [CH2]CCO | 363 |
| benzyl | [N-]=[N+]=CCCc1ccccc1 | [CH]=[N+]=[N-] + [CH2]Cc1ccccc1 | 363 |
| bromo | [N-]=[N+]=CCBr | [CH]=[N+]=[N-] + [CH2]Br | 363 |
| hydroxymethyl | [N-]=[N+]=CCCO | [CH]=[N+]=[N-] + [CH2]CO | 363 |
| acetoxy | CC(=O)OCC=[N+]=[N-] | [CH2]OC(C)=O + [CH]=[N+]=[N-] | 364 |
| trifluoromethoxy | [N-]=[N+]=CCOC(F)(F)F | [CH]=[N+]=[N-] + [CH2]OC(F)(F)F | 365 |
| tert-butyl | CC(C)(C)CC=[N+]=[N-] | [CH2]C(C)(C)C + [CH]=[N+]=[N-] | 365 |
| fluoro | [N-]=[N+]=CCF | [CH]=[N+]=[N-] + [CH2]F | 373 |
| methylsulfonyl | CS(=O)(=O)CC=[N+]=[N-] | [CH2]S(C)(=O)=O + [CH]=[N+]=[N-] | 374 |

| substituent | molecule | product | bond dissociation enthalpy (kJ/mol) |
| --- | --- | --- | --- |
| vinyl | C=CCNOC(C)=O | C=C[CH]NOC(C)=O + [H] | 348 |
| acetyl | CC(=O)CNOC(C)=O | CC(=O)[CH]NOC(C)=O + [H] | 350 |
| formyl | CC(=O)ONCC=O | CC(=O)ON[CH]C=O + [H] | 351 |
| 4-nitrophenyl | CC(=O)ONCc1ccc([N+](=O)[O-])cc1 | CC(=O)ON[CH]c1ccc([N+](=O)[O-])cc1 + [H] | 353 |
| 2-furyl | CC(=O)ONCc1ccco1 | CC(=O)ON[CH]c1ccco1 + [H] | 355 |
| isopropenyl | C=C(C)CNOC(C)=O | C=C(C)[CH]NOC(C)=O + [H] | 358 |
| 4-(trifluoromethyl)phenyl | CC(=O)ONCc1ccc(C(F)(F)F)cc1 | CC(=O)ON[CH]c1ccc(C(F)(F)F)cc1 + [H] | 358 |
| 4-chlorophenyl | CC(=O)ONCc1ccc(Cl)cc1 | CC(=O)ON[CH]c1ccc(Cl)cc1 + [H] | 360 |
| 4-methoxyphenyl | COc1ccc(CNOC(C)=O)cc1 | COc1ccc([CH]NOC(C)=O)cc1 + [H] | 360 |
| phenyl | CC(=O)ONCc1ccccc1 | CC(=O)ON[CH]c1ccccc1 + [H] | 361 |
| 4-fluorophenyl | CC(=O)ONCc1ccc(F)cc1 | CC(=O)ON[CH]c1ccc(F)cc1 + [H] | 361 |
| 4-methylphenyl | CC(=O)ONCc1ccc(C)cc1 | CC(=O)ON[CH]c1ccc(C)cc1 + [H] | 361 |
| methoxycarbonyl | COC(=O)CNOC(C)=O | COC(=O)[CH]NOC(C)=O + [H] | 362 |
| carboxy | CC(=O)ONCC(=O)O | CC(=O)ON[CH]C(=O)O + [H] | 366 |
| dihydroxyboryl | CC(=O)ONCB(O)O | CC(=O)ON[CH]B(O)O + [H] | 372 |
| cyano | CC(=O)ONCC#N | CC(=O)ON[CH]C#N + [H] | 372 |
| silyl | CC(=O)ONC[SiH3] | CC(=O)ON[CH][SiH3] + [H] | 378 |
| trimethylsilyl | CC(=O)ONC[Si](C)(C)C | CC(=O)ON[CH][Si](C)(C)C + [H] | 381 |
| dimethylphosphino | CC(=O)ONCP(C)C | CC(=O)ON[CH]P(C)C + [H] | 385 |
| nitro | CC(=O)ONC[N+](=O)[O-] | CC(=O)ON[CH][N+](=O)[O-] + [H] | 387 |
| oxiranyl | CC(=O)ONCC1CO1 | CC(=O)ON[CH]C1CO1 + [H] | 390 |
| fluoromethyl | CC(=O)ONCCF | CC(=O)ON[CH]CF + [H] | 395 |
| allyl | C=CCCNOC(C)=O | C=CC[CH]NOC(C)=O + [H] | 399 |
| 2-oxopropyl | CC(=O)CCNOC(C)=O | CC(=O)C[CH]NOC(C)=O + [H] | 399 |
| aminomethyl | CC(=O)ONCCN | CC(=O)ON[CH]CN + [H] | 399 |
| carboxymethyl | CC(=O)ONCCC(=O)O | CC(=O)ON[CH]CC(=O)O + [H] | 399 |
| isopropyl | CC(=O)ONCC(C)C | CC(=O)ON[CH]C(C)C + [H] | 400 |
| ethyl | CCCNOC(C)=O | CC[CH]NOC(C)=O + [H] | 400 |
| cyanomethyl | CC(=O)ONCCC#N | CC(=O)ON[CH]CC#N + [H] | 400 |
| tert-butyl | CC(=O)ONCC(C)(C)C | CC(=O)ON[CH]C(C)(C)C + [H] | 401 |
| methylsulfonyl | CC(=O)ONCS(C)(=O)=O | CC(=O)ON[CH]S(C)(=O)=O + [H] | 401 |
| difluoromethyl | CC(=O)ONCC(F)F | CC(=O)ON[CH]C(F)F + [H] | 402 |
| propargyl | C#CCCNOC(C)=O | C#CC[CH]NOC(C)=O + [H] | 403 |
| methoxymethyl | COCCNOC(C)=O | COC[CH]NOC(C)=O + [H] | 403 |
| methylsulfinyl | CC(=O)ONCS(C)=O | CC(=O)ON[CH]S(C)=O + [H] | 405 |
| trifluoromethyl | CC(=O)ONCC(F)(F)F | CC(=O)ON[CH]C(F)(F)F + [H] | 406 |
| chloro | CC(=O)ONCCl | CC(=O)ON[CH]Cl + [H] | 406 |
| bromo | CC(=O)ONCBr | CC(=O)ON[CH]Br + [H] | 409 |
| trifluoromethoxy | CC(=O)ONCOC(F)(F)F | CC(=O)ON[CH]OC(F)(F)F + [H] | 415 |
| fluoro | CC(=O)ONCF | CC(=O)ON[CH]F + [H] | 420 |

| substituent | molecule | product | bond dissociation enthalpy (kJ/mol) |
| --- | --- | --- | --- |
| dimethylamino | CSc1cnc(N(C)C)cn1 | CSc1cnc(N(C)C)[c]n1 + [H] | 439 |
| phenyl | CSc1cnc(-c2ccccc2)cn1 | CSc1cnc(-c2ccccc2)[c]n1 + [H] | 443 |
| amino | CSc1cnc(N)cn1 | CSc1cnc(N)[c]n1 + [H] | 445 |
| tert-butyl | CSc1cnc(C(C)(C)C)cn1 | CSc1cnc(C(C)(C)C)[c]n1 + [H] | 446 |
| vinyl | C=Cc1cnc(SC)cn1 | C=Cc1[c]nc(SC)cn1 + [H] | 449 |
| hydroxymethyl | CSc1cnc(CO)cn1 | CSc1cnc(CO)[c]n1 + [H] | 449 |
| methyl | CSc1cnc(C)cn1 | CSc1cnc(C)[c]n1 + [H] | 450 |
| ethyl | CCc1cnc(SC)cn1 | CCc1[c]nc(SC)cn1 + [H] | 450 |
| methylthio | CSc1cnc(SC)cn1 | CSc1[c]nc(SC)cn1 + [H] | 450 |
| cyclopropyl | CSc1cnc(C2CC2)cn1 | CSc1cnc(C2CC2)[c]n1 + [H] | 450 |
| benzyl | CSc1cnc(Cc2ccccc2)cn1 | CSc1cnc(Cc2ccccc2)[c]n1 + [H] | 450 |
| isopropyl | CSc1cnc(C(C)C)cn1 | CSc1cnc(C(C)C)[c]n1 + [H] | 450 |
| aminomethyl | CSc1cnc(CN)cn1 | CSc1cnc(CN)[c]n1 + [H] | 451 |
| mercapto | CSc1cnc(S)cn1 | CSc1cnc(S)[c]n1 + [H] | 451 |
| H | CSc1cnccn1 | CSc1cnc[c]n1 + [H] | 451 |
| methoxy | COc1cnc(SC)cn1 | COc1[c]nc(SC)cn1 + [H] | 452 |
| ethynyl | C#Cc1cnc(SC)cn1 | C#Cc1[c]nc(SC)cn1 + [H] | 454 |
| hydroxy | CSc1cnc(O)cn1 | CSc1cnc(O)[c]n1 + [H] | 454 |
| acetoxy | CSc1cnc(OC(C)=O)cn1 | CSc1cnc(OC(C)=O)[c]n1 + [H] | 455 |
| fluoro | CSc1cnc(F)cn1 | CSc1cnc(F)[c]n1 + [H] | 455 |
| trifluoromethyl | CSc1cnc(C(F)(F)F)cn1 | CSc1cnc(C(F)(F)F)[c]n1 + [H] | 456 |
| cyano | CSc1cnc(C#N)cn1 | CSc1cnc(C#N)[c]n1 + [H] | 456 |
| chloro | CSc1cnc(Cl)cn1 | CSc1cnc(Cl)[c]n1 + [H] | 456 |
| bromo | CSc1cnc(Br)cn1 | CSc1cnc(Br)[c]n1 + [H] | 456 |
| methoxycarbonyl | COC(=O)c1cnc(SC)cn1 | COC(=O)c1[c]nc(SC)cn1 + [H] | 458 |
| acetyl | CSc1cnc(C(C)=O)cn1 | CSc1cnc(C(C)=O)[c]n1 + [H] | 458 |
| formyl | CSc1cnc(C=O)cn1 | CSc1cnc(C=O)[c]n1 + [H] | 458 |
| acetamido | CSc1cnc(NC(C)=O)cn1 | CSc1cnc(NC(C)=O)[c]n1 + [H] | 458 |
| nitro | CSc1cnc([N+](=O)[O-])cn1 | CSc1cnc([N+](=O)[O-])[c]n1 + [H] | 460 |
| carbamoyl | CSc1cnc(C(N)=O)cn1 | CSc1cnc(C(N)=O)[c]n1 + [H] | 461 |
| carboxy | CSc1cnc(C(=O)O)cn1 | CSc1cnc(C(=O)O)[c]n1 + [H] | 461 |
| methylsulfonyl | CSc1cnc(S(C)(=O)=O)cn1 | CSc1cnc(S(C)(=O)=O)[c]n1 + [H] | 463 |